Electron affinities of radicals (calculated, isolated molecules, 298.15 K, ±0.5 kcal/mol):

| radical | anion | electron affinity (kcal/mol) |
| --- | --- | --- |
| O=C1[CH]C(CF)CO1 | O=C1[CH-]C(CF)CO1 | 49.3 |
| O=C1[CH]C(CCl)CO1 | O=C1[CH-]C(CCl)CO1 | 51.9 |